**Reaction enthalpies from bond strengths (calculated, isolated molecules, 298.15 K, bond dissociation enthalpies in kJ/mol, from a machine-learned potential, ±2 kJ/mol)**

CC(C)COC(=O)CBr + chloromethane, CCl → CCOC(=O)CBr + CC(C)Cl
Broken: C-C in CC(C)COC(=O)CBr 374, C-Cl in chloromethane, CCl 350
Formed: C-C in CCOC(=O)CBr 380, C-Cl in CC(C)Cl 357
ΔH = 724 - 737 = -13 kJ/mol